Computed deprotonation enthalpies (gas phase, 298.15 K, from a machine-learned potential, ±0.6 kcal/mol)

C#CCNC(=O)c1cccc(C(C)C)c1

ion formed,atom,deprotonation enthalpy (kcal/mol)
C#CC[N-]C(=O)c1cccc(C(C)C)c1,N,347.6
[C-]#CCNC(=O)c1cccc(C(C)C)c1,C,369.1

C#Cc1cn[nH]c1SCB(O)O

ion formed,atom,deprotonation enthalpy (kcal/mol)
C#Cc1cn[nH]c1SCB([O-])O,O,328.7
C#Cc1cn[n-]c1SCB(O)O,N,330.2
[C-]#Cc1cn[nH]c1SCB(O)O,C,355.2

CN(C)C1CCC(=O)C(S(C)(=O)=O)C1

ion formed,atom,deprotonation enthalpy (kcal/mol)
CN(C)C1CCC(=O)[C-](S(C)(=O)=O)C1,C,340.4
CN(C)C1C[CH-]C(=O)C(S(C)(=O)=O)C1,C,350.9
[CH2-]S(=O)(=O)C1CC(N(C)C)CCC1=O,C,359.5